Calculated bond strengths (gas phase, 298.15 K, ±0.03 eV)

Fc1nc2ccc(C3CC3)cc2[nH]1

bond,radicals formed,bond dissociation enthalpy (eV)
C-F,[F] (fluorine atom) + [c]1nc2ccc(C3CC3)cc2[nH]1,5.630
C-H,Fc1nc2[c]cc(C3CC3)cc2[nH]1 + [H] (hydrogen atom),4.969
C-H,Fc1nc2ccc(C3CC3)[c]c2[nH]1 + [H] (hydrogen atom),4.922
C-C,Fc1nc2cc[c]cc2[nH]1 + [CH]1CC1,4.888
C-H,Fc1nc2c[c]c(C3CC3)cc2[nH]1 + [H] (hydrogen atom),4.879
C-H,Fc1nc2ccc(C3[CH]C3)cc2[nH]1 + [H] (hydrogen atom),4.687
C-H,Fc1nc2ccc([C]3CC3)cc2[nH]1 + [H] (hydrogen atom),4.217
N-H,FC1=Nc2ccc(C3CC3)cc2[N]1 + [H] (hydrogen atom),4.004

Fc1nc2ccc(Cc3ccccc3)cc2[nH]1

bond,radicals formed,bond dissociation enthalpy (eV)
C-F,[F] (fluorine atom) + [c]1nc2ccc(Cc3ccccc3)cc2[nH]1,5.624
C-H,Fc1nc2[c]cc(Cc3ccccc3)cc2[nH]1 + [H] (hydrogen atom),4.963
C-H,Fc1nc2ccc(Cc3ccccc3)[c]c2[nH]1 + [H] (hydrogen atom),4.939
C-H,Fc1nc2c[c]c(Cc3ccccc3)cc2[nH]1 + [H] (hydrogen atom),4.905
C-H,Fc1nc2ccc(Cc3cc[c]cc3)cc2[nH]1 + [H] (hydrogen atom),4.895
C-H,Fc1nc2ccc(Cc3[c]cccc3)cc2[nH]1 + [H] (hydrogen atom),4.879
C-H,Fc1nc2ccc(Cc3c[c]ccc3)cc2[nH]1 + [H] (hydrogen atom),4.877
N-H,FC1=Nc2ccc(Cc3ccccc3)cc2[N]1 + [H] (hydrogen atom),4.072
C-C,Fc1nc2cc[c]cc2[nH]1 + [CH2]c1ccccc1 (benzyl radical),3.949
C-C,[CH2]c1ccc2nc(F)[nH]c2c1 + [c]1ccccc1 (phenyl radical),3.919
C-H,Fc1nc2ccc([CH]c3ccccc3)cc2[nH]1 + [H] (hydrogen atom),3.588

Fc1nc2ccc(S)cc2[nH]1

bond,radicals formed,bond dissociation enthalpy (eV)
C-F,[F] (fluorine atom) + Sc1ccc2n[c][nH]c2c1,5.630
C-H,Fc1nc2[c]cc(S)cc2[nH]1 + [H] (hydrogen atom),4.977
C-H,Fc1nc2ccc(S)[c]c2[nH]1 + [H] (hydrogen atom),4.949
C-H,Fc1nc2c[c]c(S)cc2[nH]1 + [H] (hydrogen atom),4.912
N-H,FC1=Nc2ccc(S)cc2[N]1 + [H] (hydrogen atom),3.961
C-S,Fc1nc2cc[c]cc2[nH]1 + [SH] (sulfanyl radical),3.797
S-H,Fc1nc2ccc([S])cc2[nH]1 + [H] (hydrogen atom),3.409

N#Cc1ccc2nc(-c3ccccc3)[nH]c2c1

bond,radicals formed,bond dissociation enthalpy (eV)
C-C,[C]#N + [c]1ccc2nc(-c3ccccc3)[nH]c2c1,5.853
C-C,N#Cc1ccc2n[c][nH]c2c1 + [c]1ccccc1 (phenyl radical),5.429
C-H,N#Cc1c[c]c2nc(-c3ccccc3)[nH]c2c1 + [H] (hydrogen atom),4.995
C-H,N#Cc1[c]c2[nH]c(-c3ccccc3)nc2cc1 + [H] (hydrogen atom),4.994
C-H,N#Cc1[c]cc2nc(-c3ccccc3)[nH]c2c1 + [H] (hydrogen atom),4.979
C-H,N#Cc1ccc2nc(-c3cc[c]cc3)[nH]c2c1 + [H] (hydrogen atom),4.906
C-H,N#Cc1ccc2nc(-c3c[c]ccc3)[nH]c2c1 + [H] (hydrogen atom),4.900
C-H,N#Cc1ccc2nc(-c3[c]cccc3)[nH]c2c1 + [H] (hydrogen atom),4.830
N-H,N#Cc1ccc2c(c1)[N]C(c1ccccc1)=N2 + [H] (hydrogen atom),4.228